**Geometry (calculated, gas phase, Å, at the energy minimum)**

C#COCC[C@@]1(N)C[C@H](Cl)[C@](C)(C(C)(C)C)C1, C14H24ClNO

Rotational constants (GHz): 0.702, 0.249, 0.219

41
C#COCC[C@@]1(N)C[C@H](Cl)[C@](C)(C(C)(C)C)C1
C -5.09 0.90 -0.30
C -4.81 0.08 0.54
O -4.50 -0.80 1.44
C -3.26 -1.49 1.17
C -2.08 -0.56 1.35
C -0.77 -1.16 0.83
N -0.56 -2.43 1.54
C -0.82 -1.44 -0.69
C 0.49 -0.92 -1.26
Cl 1.70 -2.26 -1.14
C 0.82 0.33 -0.40
C -0.18 1.41 -0.89
C 2.28 0.91 -0.50
C 2.30 2.37 -0.02
C 2.77 0.87 -1.95
C 3.29 0.17 0.39
C 0.41 -0.15 1.00
H -5.38 1.62 -1.02
H -3.31 -1.90 0.16
H -3.24 -2.32 1.88
H -2.28 0.37 0.83
H -1.97 -0.32 2.41
H -0.40 -2.25 2.52
H 0.27 -2.88 1.19
H -1.66 -0.91 -1.15
H -0.96 -2.50 -0.89
H 0.44 -0.69 -2.32
H -0.21 2.24 -0.19
H -1.19 1.02 -0.97
H 0.11 1.79 -1.87
H 3.34 2.69 0.05
H 1.79 3.04 -0.71
H 1.86 2.48 0.97
H 2.07 1.37 -2.63
H 2.93 -0.15 -2.29
H 3.72 1.40 -2.02
H 3.31 -0.90 0.22
H 4.29 0.56 0.16
H 3.11 0.36 1.44
H 0.14 0.68 1.65
H 1.23 -0.68 1.47

C#COCC[C@@]1(P(C)C)[C@H](S)[C@]1(C(=O)CO)C(F)(F)F, C12H16F3O3PS

Rotational constants (GHz): 0.344, 0.292, 0.223

36
C#COCC[C@@]1(P(C)C)[C@H](S)[C@]1(C(=O)CO)C(F)(F)F
C 1.27 0.81 3.94
C 1.24 0.55 2.77
O 1.20 0.26 1.50
C 1.43 1.39 0.63
C 1.22 0.92 -0.79
C -0.13 0.26 -1.08
P -1.66 1.32 -0.96
C -0.97 2.99 -1.28
C -2.00 1.42 0.85
C -0.10 -0.71 -2.23
S -1.27 -0.85 -3.57
C -0.25 -1.27 -0.83
C 0.98 -2.00 -0.32
O 2.03 -1.93 -0.92
C 0.95 -2.82 0.95
O 2.20 -3.37 1.22
C -1.54 -1.91 -0.39
F -2.63 -1.34 -0.87
F -1.56 -3.20 -0.77
F -1.66 -1.90 0.95
H 1.30 1.01 4.98
H 0.76 2.19 0.92
H 2.46 1.72 0.77
H 1.32 1.79 -1.44
H 2.02 0.24 -1.06
H -0.57 3.03 -2.30
H -1.81 3.69 -1.24
H -0.21 3.33 -0.58
H -2.41 0.47 1.19
H -2.76 2.18 0.98
H -1.14 1.66 1.47
H 0.90 -0.91 -2.61
H -2.25 -0.15 -2.99
H 0.62 -2.18 1.77
H 0.20 -3.62 0.85
H 2.78 -3.07 0.51

C#COCC[C@@H]1N[C@@]2(SCBr)[C@@H](C(=C)C)C[C@H]2O1, C13H18BrNO2S

Rotational constants (GHz): 0.344, 0.222, 0.163

36
C#COCC[C@@H]1N[C@@]2(SCBr)[C@@H](C(=C)C)C[C@H]2O1
C 1.11 4.86 0.37
C 0.09 4.24 0.19
O -1.02 3.58 0.01
C -1.12 2.97 -1.30
C -0.12 1.85 -1.47
C -0.35 0.72 -0.49
N 0.58 -0.37 -0.66
C -0.14 -1.56 -0.23
S 0.28 -3.04 -1.16
C -0.43 -2.65 -2.74
Br 0.68 -1.59 -3.96
C -0.14 -1.80 1.32
C 1.00 -1.21 2.09
C 0.84 -0.25 3.01
C 2.34 -1.79 1.76
C -1.56 -1.20 1.40
C -1.63 -1.11 -0.14
O -1.67 0.18 -0.70
H 1.99 5.41 0.55
H -2.14 2.59 -1.34
H -0.98 3.74 -2.05
H -0.20 1.45 -2.48
H 0.89 2.23 -1.33
H -0.29 1.08 0.54
H 0.82 -0.46 -1.64
H -0.61 -3.58 -3.27
H -1.36 -2.09 -2.63
H -0.17 -2.88 1.51
H 1.69 0.14 3.55
H -0.13 0.15 3.25
H 2.35 -2.86 1.94
H 3.13 -1.33 2.35
H 2.57 -1.63 0.70
H -2.32 -1.84 1.85
H -1.61 -0.21 1.86
H -2.38 -1.73 -0.63

C#COCC[C@@H]1N[C@@]2(SCBr)[C@H](C[C@@H]2C(=C)C)O1, C13H18BrNO2S

Rotational constants (GHz): 0.391, 0.209, 0.186

36
C#COCC[C@@H]1N[C@@]2(SCBr)[C@H](C[C@@H]2C(=C)C)O1
C 2.15 3.39 2.37
C 1.90 3.02 1.25
O 1.61 2.62 0.05
C 2.72 1.97 -0.63
C 2.20 1.37 -1.91
C 1.28 0.17 -1.73
N -0.01 0.50 -1.16
C -0.45 -0.72 -0.49
S -1.48 -1.75 -1.57
C -2.20 -0.55 -2.65
Br -3.63 0.56 -1.89
C 0.90 -1.34 -0.05
C 0.69 -0.72 1.34
C -0.81 -0.50 1.02
C -1.76 -1.53 1.57
C -1.35 -2.72 2.03
C -3.21 -1.15 1.55
O 1.91 -0.79 -0.86
H 2.36 3.73 3.35
H 3.12 1.20 0.03
H 3.47 2.73 -0.83
H 1.68 2.12 -2.51
H 3.07 1.04 -2.49
H 1.12 -0.32 -2.69
H 0.07 1.26 -0.50
H -1.46 0.17 -2.99
H -2.65 -1.08 -3.48
H 0.95 -2.43 -0.06
H 1.23 0.22 1.43
H 0.91 -1.34 2.21
H -1.21 0.50 1.22
H -0.31 -3.02 2.06
H -2.07 -3.44 2.39
H -3.37 -0.25 2.13
H -3.83 -1.95 1.95
H -3.53 -0.94 0.53

C#COCC[C@@H]1N[C@@]2(SCBr)[C@H](C[C@H]2C(=C)C)O1, C13H18BrNO2S

Rotational constants (GHz): 0.359, 0.196, 0.156

36
C#COCC[C@@H]1N[C@@]2(SCBr)[C@H](C[C@H]2C(=C)C)O1
C 0.34 -4.67 -3.56
C -0.08 -3.55 -3.38
O -0.52 -2.34 -3.19
C -1.38 -2.22 -2.04
C -1.76 -0.77 -1.91
C -0.58 0.12 -1.62
N 0.04 -0.14 -0.34
C 0.73 1.10 -0.03
S 2.43 1.11 -0.64
C 3.11 -0.30 0.18
Br 3.75 0.02 2.01
C -0.14 2.18 -0.73
C -0.71 2.60 0.63
C 0.39 1.75 1.34
C -0.03 0.96 2.54
C 0.19 -0.35 2.70
C -0.69 1.78 3.61
O -1.03 1.49 -1.59
H 0.71 -5.65 -3.74
H -0.83 -2.58 -1.16
H -2.26 -2.85 -2.19
H -2.49 -0.67 -1.10
H -2.24 -0.43 -2.83
H 0.18 0.03 -2.40
H -0.68 -0.30 0.36
H 3.98 -0.63 -0.37
H 2.37 -1.09 0.25
H 0.40 2.95 -1.27
H -1.71 2.18 0.77
H -0.72 3.66 0.85
H 1.22 2.40 1.62
H -0.12 -0.85 3.61
H 0.70 -0.94 1.96
H -0.02 2.57 3.96
H -1.59 2.27 3.23
H -0.97 1.17 4.46

C#COCc1cncc(S(=O)(=O)[C@@H]2CCCOCC2)c1, C14H17NO4S

Rotational constants (GHz): 0.395, 0.288, 0.211

37
C#COCc1cncc(S(=O)(=O)[C@@H]2CCCOCC2)c1
C -2.65 0.42 1.04
C -2.40 0.85 2.14
O -2.13 1.33 3.32
C -0.87 0.84 3.87
C 0.25 1.06 2.91
C 0.79 2.34 2.73
N 1.73 2.63 1.83
C 2.16 1.64 1.05
C 1.69 0.34 1.16
S 2.29 -0.91 0.06
O 2.33 -2.15 0.79
O 3.47 -0.40 -0.56
C 1.03 -1.06 -1.21
C 0.73 0.30 -1.84
C 0.00 0.14 -3.18
C -1.51 0.01 -3.05
O -1.95 -0.72 -1.92
C -1.30 -1.96 -1.71
C -0.19 -1.82 -0.68
C 0.73 0.03 2.11
H -2.84 0.07 0.05
H -0.75 1.41 4.79
H -0.99 -0.22 4.10
H 0.44 3.16 3.34
H 2.93 1.88 0.32
H 1.56 -1.68 -1.94
H 0.14 0.91 -1.16
H 1.68 0.81 -2.01
H 0.41 -0.72 -3.71
H 0.20 1.01 -3.81
H -1.96 1.00 -2.92
H -1.93 -0.43 -3.96
H -2.05 -2.65 -1.32
H -0.93 -2.38 -2.66
H -0.62 -1.30 0.17
H 0.13 -2.81 -0.35
H 0.37 -0.98 2.23